**Enthalpies of isomers, computed (isolated molecules, 298.15 K)**

**C16H23N5 (±1.3 kJ/mol)**

isomer: relative enthalpy (kJ/mol)
- CC(C)(C)C[C@@](C)(C/C=N\c1nn[nH]n1)c1ccccc1: 11.0
- CC(C)(C)C[C@@](C)(C/C=N/c1nn[nH]n1)c1ccccc1: 0.0

**C8H13Cl (±0.8 kJ/mol)**

- CC(C)/C=C(/Cl)C1CC1: 7.1
- CC(C)/C=C(\Cl)C1CC1: 0.0

**C18H22N6 (±4 kJ/mol)**

- c1cc(CCC[C@@H]2c3nn[nH]c3[C@@H]3CCCC[C@@H]23)c2n[nH]nc2c1: 38.5
- C[C@@H](c1cccnc1NN)[C@@H]1CCCc2c(ccc3nn[nH]c23)C1: 0.0

**C8H15OPS2 (±0.9 kJ/mol)**

- C=C[C@@H](S/C=C\[S@@](C)=O)P(C)C: 10.8
- C=C[C@@H](S/C=C\[S@](C)=O)P(C)C: 8.8
- C=C[C@@H](S/C=C/[S@@](C)=O)P(C)C: 4.5
- C=C[C@@H](S/C=C/[S@](C)=O)P(C)C: 0.0

**C11H14OS (±1 kJ/mol)**

- C=C[C@@H](Cc1ccccc1)[S@](C)=O: 0.9
- C=C[C@@H](Cc1ccccc1)[S@@](C)=O: 0.0

**C7H16OSi (±1.7 kJ/mol)**

- CC(C)(C)/C=C/OC[SiH3]: 166.5
- CCO/C=C/[Si](C)(C)C: 17.7
- C[C@@H](O)/C=C/[Si](C)(C)C: 0.0

**C6H7BrN2O2 (±2 kJ/mol)**

- COc1ncncc1OCBr: 55.0
- N#CCNC(=O)[C@@H](C=O)CBr: 0.0

**C14H17F3N2O2 (±1.3 kJ/mol)**

- CC(=O)N[C@@H]1CC[C@H]2N[C@@]12[C@@H](C)c1cocc1C(F)(F)F: 14.7
- CC(=O)N[C@@H]1CC[C@@H]2N[C@@]21[C@@H](C)c1cocc1C(F)(F)F: 3.6
- CC(=O)N[C@@H]1CC[C@@H]2N[C@@]21[C@H](C)c1cocc1C(F)(F)F: 0.0